One bond to hydrogen stretched or pressed: calculated positions (Å) and forces (eV/Å, ±0.009); atoms in the order of the SMILES, hydrogens last

molecule	bond	relaxed length (Å)	length (Å)	force on H, away from its neighbour (eV/Å)	energy above the relaxed shape (eV)
C=NCN(C)C	C1–H7	1.094	1.423	-4.123	0.930
C[S@@](=O)Cc1cccc(-c2ccc(Cl)cc2)c1	C12–H27	1.080	1.188	-2.831	0.171

C=NCN(C)C

C1: at (-0.172, 0.631, 2.369); force (-1.894, 2.345, -0.698)
N2: at (0.521, 0.257, 1.377); force (-0.741, 0.609, 0.546)
C3: at (0.309, 0.983, 0.123); force (0.127, -0.031, -0.258)
N4: at (0.024, 0.120, -0.992); force (0.029, -0.020, 0.012)
C5: at (-1.213, -0.617, -0.810); force (-0.031, -0.003, -0.033)
C6: at (1.129, -0.772, -1.306); force (-0.002, 0.037, -0.015)
H7: at (-1.110, 1.698, 2.297); force (2.720, -3.092, 0.207)
H8: at (-0.052, 0.128, 3.322); force (-0.214, 0.214, 0.091)
H9: at (-0.510, 1.706, 0.223); force (0.005, -0.035, 0.097)
H10: at (1.232, 1.523, -0.092); force (-0.014, -0.015, 0.011)
H11: at (-1.453, -1.145, -1.733); force (0.012, 0.015, 0.021)
H12: at (-1.159, -1.352, 0.003); force (0.002, 0.006, 0.004)
H13: at (-2.023, 0.080, -0.594); force (0.008, -0.011, 0.006)
H14: at (0.911, -1.292, -2.238); force (-0.004, -0.007, 0.006)
H15: at (2.037, -0.186, -1.443); force (-0.003, -0.008, -0.004)
H16: at (1.311, -1.515, -0.521); force (-0.001, -0.006, 0.006)

C[S@@](=O)Cc1cccc(-c2ccc(Cl)cc2)c1

C1: at (-1.803, 0.230, 3.525); force (-0.006, 0.014, -0.005)
S2: at (-2.319, -1.279, 2.704); force (0.015, -0.021, 0.015)
O3: at (-2.841, -0.875, 1.375); force (-0.003, 0.011, -0.007)
C4: at (-0.651, -1.992, 2.437); force (-0.010, -0.024, 0.001)
C5: at (0.263, -1.085, 1.684); force (-0.001, -0.003, -0.001)
C6: at (1.338, -0.462, 2.316); force (0.008, -0.011, 0.043)
C7: at (2.147, 0.420, 1.610); force (0.000, 0.011, -0.007)
C8: at (1.878, 0.701, 0.277); force (-0.028, -0.025, -0.008)
C9: at (0.801, 0.090, -0.371); force (-0.018, -0.002, -0.003)
C10: at (0.485, 0.399, -1.782); force (0.035, -0.006, -0.001)
C11: at (-0.843, 0.510, -2.201); force (-0.136, 0.012, -0.018)
C12: at (-1.153, 0.806, -3.522); force (-2.505, 0.224, -0.715)
C13: at (-0.124, 0.989, -4.435); force (-0.079, 0.016, -0.094)
Cl14: at (-0.500, 1.356, -6.085); force (0.007, 0.002, -0.002)
C15: at (1.205, 0.882, -4.047); force (-0.041, -0.013, 0.080)
C16: at (1.500, 0.589, -2.722); force (0.024, 0.007, -0.028)
C17: at (0.008, -0.810, 0.342); force (0.024, 0.024, -0.025)
H18: at (-2.714, 0.778, 3.751); force (0.001, 0.002, -0.001)
H19: at (-1.171, 0.805, 2.851); force (0.001, 0.000, -0.003)
H20: at (-1.276, -0.017, 4.445); force (0.001, -0.004, 0.004)
H21: at (-0.267, -2.253, 3.423); force (-0.004, 0.001, -0.004)
H22: at (-0.862, -2.911, 1.889); force (-0.002, 0.015, 0.007)
H23: at (1.544, -0.671, 3.359); force (-0.007, 0.007, -0.022)
H24: at (2.980, 0.902, 2.103); force (0.011, -0.001, 0.012)
H25: at (2.491, 1.412, -0.258); force (0.016, 0.017, -0.010)
H26: at (-1.643, 0.384, -1.482); force (0.014, -0.002, -0.004)
H27: at (-2.283, 0.912, -3.874); force (2.697, -0.254, 0.823)
H28: at (1.991, 1.017, -4.774); force (0.012, 0.007, -0.021)
H29: at (2.534, 0.484, -2.421); force (-0.010, 0.003, -0.005)
H30: at (-0.821, -1.300, -0.147); force (-0.011, -0.004, -0.002)